Calculated geometry (isolated molecules, Å, at the energy minimum):

17
C6H8ClNO
H -2.096 1.251 2.208
H -3.179 2.146 1.114
C 1.624 -1.830 -1.557
H -0.896 -0.637 -1.622
Cl 1.801 -1.122 -3.215
H -1.465 2.612 1.248
C -2.169 1.779 1.256
C 1.429 -0.327 0.530
H 2.624 -2.064 -1.210
H 0.414 1.064 1.977
C 0.968 -0.903 -0.623
H 1.066 -2.750 -1.708
H 2.410 -0.474 0.949
O -1.908 0.897 0.176
C -0.674 0.362 0.207
C 0.384 0.480 1.075
N -0.335 -0.483 -0.804

Structure: COc1ccc(CCl)[nH]1